# Computed bonds broken and formed (isolated molecules, 298.15 K, bond dissociation enthalpies in kcal/mol, machine-learned potential, ±0.5 kcal/mol)

OCCN1CCCO1 + hydrogen chloride (Cl) → ClN1CCCO1 + ethanol (CCO)
Broken: N-C in OCCN1CCCO1 68.5, Cl-H in hydrogen chloride (Cl) 103.0
Formed: N-Cl in ClN1CCCO1 46.1, C-H in ethanol (CCO) 101.9
ΔH = 171.5 - 148.0 = 23.5 kcal/mol

2-carboxymethylthiophene (O=C(O)Cc1cccs1) + hydrogen bromide (Br) → O=C(Br)Cc1cccs1 + water (O)
Broken: C-O in 2-carboxymethylthiophene (O=C(O)Cc1cccs1) 108.7, Br-H in hydrogen bromide (Br) 87.2
Formed: C-Br in O=C(Br)Cc1cccs1 69.1, O-H in water (O) 118.6
ΔH = 195.9 - 187.7 = 8.2 kcal/mol

CC(=O)c1cccc(C#N)c1CN + hydrogen ([H][H]) → CC(=O)c1cccc(C#N)c1 + methylamine (CN)
Broken: C-C in CC(=O)c1cccc(C#N)c1CN 94.9, H-H in hydrogen ([H][H]) 104.1
Formed: C-H in CC(=O)c1cccc(C#N)c1 113.6, C-H in methylamine (CN) 92.7
ΔH = 199.0 - 206.3 = -7.3 kcal/mol

C=CC(CF)OC#N + chlorine (ClCl) → C=CC(Cl)(CF)OC#N + hydrogen chloride (Cl)
Broken: C-H in C=CC(CF)OC#N 85.9, Cl-Cl in chlorine (ClCl) 57.8
Formed: C-Cl in C=CC(Cl)(CF)OC#N 69.0, H-Cl in hydrogen chloride (Cl) 103.0
ΔH = 143.7 - 172.0 = -28.3 kcal/mol